## Conformers (computed, isolated molecules, atoms numbered as in the SMILES, hydrogens last, ±0.1 kcal/mol)

### CC(C)/C=C\C=N\C=O

| conformer | shape | ΔE (kcal/mol) |
| --- | --- | --- |
| 1 | C1-C2-C4-C5 -117°; C4-C5-C6-N7 -179°; C6-N7-C8-O9 44° | 0.00 |
| 2 | C1-C2-C4-C5 -92°; C4-C5-C6-N7 14°; C6-N7-C8-O9 176° | 2.77 |
| 3 | C1-C2-C4-C5 63°; C4-C5-C6-N7 -179°; C6-N7-C8-O9 -42° | 3.18 |
| 4 | C1-C2-C4-C5 10°; C4-C5-C6-N7 179°; C6-N7-C8-O9 44° | 3.27 |

### CC(C)/C=C/C=N/N

| conformer | shape | ΔE (kcal/mol) |
| --- | --- | --- |
| 1 | C1-C2-C4-C5 -118°; C4-C5-C6-N7 -180°; C6-N7-N8-H19 29° | 0.00 |
| 2 | C1-C2-C4-C5 1°; C4-C5-C6-N7 -180°; C6-N7-N8-H19 -154° | 0.22 |
| 3 | C1-C2-C4-C5 -120°; C4-C5-C6-N7 -2°; C6-N7-N8-H19 -154° | 3.12 |